# Geometry (computed, gas phase, Å, at the energy minimum)

42
C18H22N2
H 4.614 0.982 3.879
C -0.937 1.285 -1.006
H 0.558 1.003 -2.503
H 2.730 -0.588 5.034
N 2.521 -1.389 3.069
C -0.349 -2.344 -0.679
C -2.627 2.072 -3.327
N 0.102 -1.687 2.947
H 1.530 -3.170 2.715
C -1.136 1.820 -3.524
H -0.242 -1.083 -3.310
C -0.605 0.014 -0.268
C 4.039 -0.140 2.027
H -0.045 -0.836 3.472
C -0.130 -2.541 0.681
C -0.531 0.920 -2.452
C 4.005 0.238 3.397
H -2.651 1.938 0.129
C 1.386 -2.261 3.294
H 1.378 -2.521 4.350
C 3.111 -1.138 1.856
H -2.984 2.774 -4.082
C -0.587 -1.062 -1.155
C -0.853 -0.582 -2.559
C -0.372 -0.173 1.087
H -2.361 3.550 -1.786
H -0.352 0.668 1.770
C -2.436 1.593 -0.885
C -0.128 -1.461 1.567
H -3.959 2.819 -1.795
C 3.056 -0.544 4.009
H -0.946 1.391 -4.511
H -2.999 0.665 -1.023
H 2.809 -1.681 0.978
H -1.901 -0.744 -2.830
H 0.030 -3.540 1.062
C -2.897 2.606 -1.925
H -0.339 -3.192 -1.352
H -0.366 2.143 -0.643
H 4.674 0.266 1.259
H -3.189 1.145 -3.468
H -0.620 2.784 -3.499

Structure: c1ccn(CNc2ccc3c(c2)[C@@H]2CCCC[C@@H]2C3)c1

42
C18H22N2
C -1.181 2.209 -0.898
H -0.684 -1.498 -2.537
C 0.249 2.434 4.786
C -1.906 -0.010 3.209
C 1.042 -0.237 -2.547
C 0.049 -1.136 -1.799
H 0.731 0.223 2.369
C -0.655 -0.140 -0.916
C 1.422 -3.116 -2.349
H 2.379 -0.348 -4.247
H -1.501 -0.966 2.888
C 2.355 -2.236 -3.185
C -1.853 2.023 0.310
H 0.643 -3.525 -3.000
N -2.642 0.585 2.113
C 0.248 1.054 -2.777
H -0.405 0.948 -3.650
H 2.147 2.162 3.628
H -2.297 2.871 0.816
H 1.839 0.003 -1.831
H -1.857 1.854 5.249
H 0.879 1.928 -2.936
H 0.467 3.228 5.479
C 0.746 -2.347 -1.210
C -1.343 -0.337 0.267
C 1.129 1.874 3.821
H 2.765 -2.818 -4.011
H 0.042 -2.997 -0.686
H 3.203 -1.929 -2.565
H -1.430 -1.326 0.699
C -1.937 0.762 0.899
C -0.941 1.755 4.692
H 1.491 -2.018 -0.480
C 0.442 0.874 3.176
H -2.596 -0.188 4.030
C 1.662 -0.977 -3.715
N -0.815 0.796 3.719
H 0.880 -1.252 -4.430
H -3.055 1.458 2.409
C -0.568 1.128 -1.506
H -1.121 3.199 -1.331
H 1.978 -3.967 -1.953

Structure: c1ccn(CNc2ccc3c(c2)[C@@H]2CCCC[C@H]2C3)c1

16
C6H9Br
C -0.301 -1.734 -0.008
H 1.610 1.713 -0.807
H 1.261 0.057 -1.320
C -0.544 -2.521 -0.889
C -0.995 1.183 -0.267
Br -2.548 1.388 0.892
H -1.302 0.504 -1.058
H -0.760 -3.229 -1.650
C -0.011 -0.753 1.036
H -0.839 -0.736 1.746
H 0.879 -1.065 1.584
C 1.423 0.699 -0.454
H 0.402 1.314 1.332
H 2.317 0.349 0.061
H -0.809 2.171 -0.677
C 0.217 0.659 0.479

Structure: C#CC[C@@H](C)CBr

22
C7H10NO2PS
H -1.326 -1.854 1.342
N -0.018 0.008 -0.320
H 1.886 2.312 -0.777
H 0.848 3.639 -0.261
H -1.797 3.115 0.729
H -2.396 1.463 0.856
O -0.893 0.717 -2.318
P -0.004 1.549 0.521
O -0.320 -1.435 -2.035
H -2.022 2.147 -0.749
C 0.849 2.632 -0.680
C 0.555 -2.938 1.820
H -0.643 -1.429 -2.943
C -0.259 -1.947 1.209
H 2.697 -3.434 1.796
C 0.461 -1.106 0.412
H 0.181 -3.701 2.485
C 1.871 -2.821 1.477
C -0.448 -0.160 -1.615
C -1.727 2.116 0.297
H 0.367 2.638 -1.653
S 2.136 -1.511 0.409

Structure: CP(C)N(C(=O)O)c1cccs1

19
C5H10N2O2
H -1.624 -0.118 2.110
N -1.434 0.570 0.153
H 4.341 -0.844 -0.191
H 4.506 0.942 0.397
O 1.990 -0.908 -0.248
H 0.405 1.294 -0.489
H -3.124 -0.048 1.188
N 2.640 0.278 0.150
H -1.970 -1.363 0.891
C -2.019 0.438 -1.170
H 0.368 0.762 1.167
H -1.536 1.141 -1.848
H -3.075 0.697 -1.112
C 0.616 -0.809 -0.247
C 3.898 0.098 0.111
C 0.003 0.523 0.168
H -1.928 -0.571 -1.585
O 0.007 -1.784 -0.575
C -2.065 -0.298 1.130

Structure: C=NOC(=O)CN(C)C

24
C9H8N6O
H 1.441 -0.677 2.141
H 0.068 0.024 -2.418
C -2.798 1.231 0.147
N -2.689 1.077 3.733
H -3.666 1.632 -0.359
C -2.965 1.265 1.582
H -1.955 0.907 -1.701
C 0.354 -0.125 -1.387
C 3.854 -1.648 -1.821
C -0.484 0.220 -0.325
C -1.788 0.804 -0.637
H -1.206 0.456 2.387
N -2.127 0.859 2.545
C 2.530 -1.061 -2.203
C 1.131 -0.519 1.116
N 1.995 -0.876 0.172
C 1.590 -0.672 -1.086
H 4.411 -1.880 -2.722
N -0.078 0.012 0.941
N -3.851 1.607 3.494
N -4.056 1.739 2.168
H 3.704 -2.543 -1.220
H 4.405 -0.946 -1.198
O 2.181 -0.885 -3.349

Structure: CC(=O)c1cc(/C=C\c2nnn[nH]2)ncn1